# Calculated electron affinities of radicals (gas phase, 298.15 K, ±0.5 kcal/mol)

radical,anion,electron affinity (kcal/mol)
CC[C](N)C(=O)NCCN,CC[C-](N)C(=O)NCCN,22.8
CC[C](N)C(=O)NCCO,CC[C-](N)C(=O)NCCO,31.5
CC[C](N)C(=O)NCCC(=O)O,CC[C-](N)C(=O)NCCC(=O)O,33.0
CCC(N)C(=O)NCC[NH],CCC(N)C(=O)NCC[NH-],33.2
CCC(N)C(=O)NC[CH]C(=O)O,CCC(N)C(=O)NC[CH-]C(=O)O,54.4
CCC(N)C(=O)NCC[O],CCC(N)C(=O)NCC[O-],58.8
CCC(N)C(=O)[N]CCN,CCC(N)C(=O)[N-]CCN,69.4
CCC(N)C(=O)[N]CCO,CCC(N)C(=O)[N-]CCO,73.0
CCC(N)C(=O)[N]CCC(=O)O,CCC(N)C(=O)[N-]CCC(=O)O,86.1
CCC(N)C(=O)NCCC([O])=O,CCC(N)C(=O)NCCC(=O)[O-],91.1